# Calculated vibrations (gas phase, harmonic)

## O=C(N[C@H]1NC[C@H]2[C@@H]1CCC[C@H]2C(F)F)n1cnnc1, C12H17F2N5O

Harmonic vibrations (cm^-1): 24, 31, 39, 70, 77, 112, 123, 145, 156, 174, 209, 216, 257, 276, 310, 328, 350, 411, 426, 461, 483, 504, 544, 562, 586, 598, 626, 644, 678, 750, 774, 797, 817, 821, 873, 877, 896, 907, 910, 930, 948, 969, 980, 986, 989, 1030, 1047, 1068, 1070, 1097, 1103, 1118, 1124, 1158, 1166, 1173, 1177, 1201, 1225, 1226, 1232, 1251, 1282, 1291, 1308, 1319, 1333, 1338, 1346, 1361, 1374, 1385, 1387, 1388, 1397, 1407, 1415, 1423, 1428, 1456, 1494, 1497, 1506, 1507, 1520, 1538, 1545, 1781, 3016, 3020, 3026, 3035, 3040, 3055, 3060, 3073, 3081, 3086, 3090, 3092, 3115, 3272, 3294, 3598, 3637
Zero-point energy: 800 kJ/mol
Entropy at 298.15 K (vibrations below 60 cm^-1 counted as 60): 562.8 J/(mol K)
Rotational constants (GHz): 0.680, 0.162, 0.147

## C#C[C@H]1C[C@H](C#C)C[C@H](OC)[C@H](F)C1, C12H15FO

Harmonic vibrations (cm^-1): 56, 90, 95, 113, 117, 152, 177, 183, 224, 248, 275, 288, 314, 339, 361, 418, 424, 499, 538, 577, 619, 638, 645, 650, 652, 677, 720, 767, 802, 862, 907, 934, 968, 984, 1030, 1058, 1076, 1083, 1110, 1153, 1162, 1187, 1194, 1213, 1229, 1256, 1277, 1284, 1304, 1340, 1344, 1360, 1370, 1380, 1403, 1408, 1426, 1436, 1482, 1485, 1496, 1500, 1508, 1514, 2165, 2168, 2991, 3008, 3039, 3040, 3054, 3060, 3063, 3064, 3075, 3099, 3115, 3118, 3142, 3460, 3462
Zero-point energy: 637 kJ/mol
Entropy at 298.15 K (vibrations below 60 cm^-1 counted as 60): 489.8 J/(mol K)
Rotational constants (GHz): 0.829, 0.687, 0.449